Computed electron affinities of radicals (gas phase, 298.15 K, from a machine-learned potential, ±0.02 eV)

radical: anion; electron affinity (eV)
- [CH2]C(=O)N1CCC(C(N)=O)CC1: [CH2-]C(=O)N1CCC(C(N)=O)CC1; 1.910
- CC(=O)N1CC[C](C(N)=O)CC1: CC(=O)N1CC[C-](C(N)=O)CC1; 1.683
- CC(=O)N1CCC(C([NH])=O)CC1: CC(=O)N1CCC(C([NH-])=O)CC1; 3.212
- [N-]=[N+]=C[S]: [N-]=[N+]=C[S-]; 1.748
- CC(C)(C)C[N]C(=O)NCc1ccccc1: CC(C)(C)C[N-]C(=O)NCc1ccccc1; 2.633
- CC(C)(C)CNC(=O)[N]Cc1ccccc1: CC(C)(C)CNC(=O)[N-]Cc1ccccc1; 2.570
- [O]OCC=CCO: [O-]OCC=CCO; 1.515
- CC(C)n1ncc(C([O])=O)n1: CC(C)n1ncc(C(=O)[O-])n1; 3.649